**Conformers (computed, gas phase, atoms numbered as in the SMILES, hydrogens last, machine-learned potential, ±0.1 kcal/mol)**

NC(=O)c1nccc2nc(/C=N/O)ccc12:

| conformer | shape | energy above the lowest (kcal/mol) |
| --- | --- | --- |
| 1 | H17-N1-C2-O3 0°; N1-C2-C4-N5 0°; N9-C10-C11-N12 180°; C11-N12-O13-H22 -180° | 0.00 |
| 2 | H17-N1-C2-O3 178°; N1-C2-C4-N5 2°; N9-C10-C11-N12 -1°; C11-N12-O13-H22 180° | 4.15 |

NC(=O)c1nccc2nc(/C=N\O)ccc12:

| conformer | shape | energy above the lowest (kcal/mol) |
| --- | --- | --- |
| 1 | H17-N1-C2-O3 -180°; N1-C2-C4-N5 0°; N9-C10-C11-N12 0°; C11-N12-O13-H22 0°; hydrogen bond O13-H···N9 1.73 Å | 0.00 |
| 2 | H17-N1-C2-O3 179°; N1-C2-C4-N5 2°; N9-C10-C11-N12 177°; C11-N12-O13-H22 -179° | 1.60 |
| 3 | H17-N1-C2-O3 180°; N1-C2-C4-N5 0°; N9-C10-C11-N12 9°; C11-N12-O13-H22 179° | 5.68 |

NC(=O)c1ncccc1Sc1cc[nH]n1:

| conformer | shape | energy above the lowest (kcal/mol) |
| --- | --- | --- |
| 1 | H16-N1-C2-O3 -165°; N1-C2-C4-N5 -21°; C8-C9-S10-C11 131°; C9-S10-C11-C12 149° | 0.00 |
| 2 | H16-N1-C2-O3 -11°; N1-C2-C4-N5 -30°; C8-C9-S10-C11 -86°; C9-S10-C11-C12 -88° | 0.14 |

NC(=O)c1nccnc1OC#Cc1nncs1:

| conformer | shape | energy above the lowest (kcal/mol) |
| --- | --- | --- |
| 1 | H18-N1-C2-O3 -3°; N1-C2-C4-N5 -6°; N8-C9-O10-C11 2° | 0.00 |
| 2 | H18-N1-C2-O3 4°; N1-C2-C4-N5 4°; N8-C9-O10-C11 2° | 0.18 |
| 3 | H18-N1-C2-O3 1°; N1-C2-C4-N5 -1°; N8-C9-O10-C11 0° | 0.29 |
| 4 | H18-N1-C2-O3 0°; N1-C2-C4-N5 1°; N8-C9-O10-C11 0° | 0.32 |